Isomers, computed (gas phase, 298.15 K):

C15H20N4O2S (±0.014 eV)

{"isomer": "CC(C)/C(=C\\n1cccc1NS(=O)(=O)c1ccccn1)CN", "relative_enthalpy_ev": 0.097}
{"isomer": "CC(C)/C(=C/n1cccc1NS(=O)(=O)c1ccccn1)CN", "relative_enthalpy_ev": 0.000}

C7H9ClO (±0.018 eV)

{"isomer": "C=CCC(=O)/C=C/CCl", "relative_enthalpy_ev": 0.000}
{"isomer": "C=CC(C=C)O/C=C\\Cl", "relative_enthalpy_ev": 1.090}

C12H11FS (±0.01 eV)

{"isomer": "Fc1ccc([C@@H]2C=C[C@@H](S)C=C2)cc1", "relative_enthalpy_ev": 0.000}
{"isomer": "Fc1ccc([C@@H]2C=C[C@H](S)C=C2)cc1", "relative_enthalpy_ev": 0.005}

C6H8N4O2 (±0.02 eV)

{"isomer": "CC(=O)Nc1cc(C(N)=O)[nH]n1", "relative_enthalpy_ev": 0.310}
{"isomer": "CN(C)c1nccc([N+](=O)[O-])n1", "relative_enthalpy_ev": 4.011}
{"isomer": "CC(=O)Nc1c[nH]c(=O)nc1N", "relative_enthalpy_ev": 0.000}
{"isomer": "NCc1cccnc1N[N+](=O)[O-]", "relative_enthalpy_ev": 4.376}
{"isomer": "C=CCNC(=O)CC(=O)N=[N+]=[N-]", "relative_enthalpy_ev": 2.772}

C16H28FN3O3S (±0.015 eV)

{"isomer": "O=C(O[C@H](O)[C@@H]1CC[C@@H](CCS)CN1)N1CC[C@H]2CCN[C@@]2(F)C1", "relative_enthalpy_ev": 0.184}
{"isomer": "O=C(O[C@H](O)[C@H]1CC[C@H](CCS)CN1)N1CC[C@H]2CCN[C@@]2(F)C1", "relative_enthalpy_ev": 0.009}
{"isomer": "O=C(O[C@H](O)[C@@H]1CC[C@H](CCS)CN1)N1CC[C@@H]2CCN[C@]2(F)C1", "relative_enthalpy_ev": 0.000}
{"isomer": "O=C(O[C@H](O)[C@H]1CC[C@H](CCS)CN1)N1CC[C@@H]2CCN[C@]2(F)C1", "relative_enthalpy_ev": 0.296}

C18H24N4 (±0.014 eV)

{"isomer": "C[C@H](c1cccc2cnncc12)[C@H]1CC[C@H]2CNCN[C@@H]2C1", "relative_enthalpy_ev": 0.159}
{"isomer": "C[C@H](c1cccc2cnncc12)[C@H]1CC[C@@H]2CNCN[C@@H]2C1", "relative_enthalpy_ev": 0.065}
{"isomer": "C[C@H](c1cccc2cnncc12)[C@H]1CC[C@@H]2CNCN[C@H]2C1", "relative_enthalpy_ev": 0.000}
{"isomer": "C[C@H](c1cccc2cnncc12)[C@@H]1CC[C@H]2CNCN[C@H]2C1", "relative_enthalpy_ev": 0.316}

C8H10OS (±0.009 eV)

{"isomer": "C#C[C@H]1CC[C@@H](SC)C1=O", "relative_enthalpy_ev": 0.000}
{"isomer": "C#C[C@H]1CC[C@H](SC)C1=O", "relative_enthalpy_ev": 0.007}

C12H13NO (±0.01 eV)

{"isomer": "CO/C=C/C=C\\C=C\\c1ccncc1", "relative_enthalpy_ev": 0.053}
{"isomer": "CO/C=C/C=C\\C=C/c1ccncc1", "relative_enthalpy_ev": 0.165}
{"isomer": "CO/C=C/C=C/C=C/c1ccncc1", "relative_enthalpy_ev": 0.000}
{"isomer": "CO/C=C/C=C/C=C\\c1ccncc1", "relative_enthalpy_ev": 0.103}